Calculated isomers (isolated molecules, 298.15 K)

**C8H11NO2 (±0.2 kcal/mol)**

isomer: enthalpy above the lowest of these (kcal/mol)
C#CC/N=C(/C[C@H]1CO1)OC: 4.9
C#CC/N=C(\C[C@H]1CO1)OC: 0.0

**C14H22N4O2S (±0.9 kcal/mol)**

O/N=C/[C@]12CCCN[C@@H]1CNC[C@H]2[C@@H](O)c1[nH]ccc1S: 14.7
CC(C)c1nncnc1CS[C@H]1CCO[C@@H]2NCC[C@@]21O: 0.0